## Molecules in contact, calculated (isolated molecules, best geometry found, against the relaxed molecules far apart, machine-learned potential, ±0.004 eV)

| pair | energy gained on contact (eV) |
| --- | --- |
| C[C@@H](Cl)[N+](=O)[O-] with c1cnc[nH]1 | 0.342 |
| FC1=NOCC1 with CC#N | 0.323 |
| CC(=O)[N+](=O)[O-] with FC(F)F | 0.199 |